**Electron affinities of radicals (calculated, isolated molecules, 298.15 K, ±0.5 kcal/mol)**

radical                     anion                        electron affinity (kcal/mol)
COC(=O)N1CCC([NH])C1        COC(=O)N1CCC([NH-])C1        30.1
C#CC(C)CNC([CH2])=O         C#CC(C)CNC([CH2-])=O         37.6
[CH2]S(=O)(=O)CC(=O)N(C)CC  [CH2-]S(=O)(=O)CC(=O)N(C)CC  55.0
CCN(C)C(=O)[CH]S(C)(=O)=O   CCN(C)C(=O)[CH-]S(C)(=O)=O   65.2
C#CC(C)C[N]C(C)=O           C#CC(C)C[N-]C(C)=O           65.5
[C]#CC(C)CNC(C)=O           [C-]#CC(C)CNC(C)=O           78.4